**Computed reaction energies (gas phase, 298.15 K, ±2 to 4 kJ/mol)**

reaction: type; reaction enthalpy (kJ/mol); Gibbs energy of reaction (kJ/mol); log10 K
CSc1coc(-c2ccccc2)n1 + O[N+](=O)[O-] (nitric acid) ⇌ CSc1coc(-c2ccccc2[N+](=O)[O-])n1 + O (water): nitration of the aromatic ring with nitric acid; -98; -91; 15.9
CSc1coc(-c2ccccc2)n1 + ClCl (chlorine) ⇌ ClCSc1coc(-c2ccccc2)n1 + Cl (hydrogen chloride): chlorination of a saturated carbon; -114; -109; 19.1
CSc1coc(-c2ccccc2)n1 + ClCl (chlorine) ⇌ CSc1coc(-c2ccccc2Cl)n1 + Cl (hydrogen chloride): chlorination of the aromatic ring; -104; -101; 17.7
CSc1coc(-c2ccccc2)n1 + O[N+](=O)[O-] (nitric acid) ⇌ CSc1coc(-c2ccc([N+](=O)[O-])cc2)n1 + O (water): nitration of the aromatic ring with nitric acid; -123; -115; 20.2
CN(C)c1ccnc(C=O)c1 + C#N (hydrogen cyanide) ⇌ CN(C)c1ccnc(C(O)C#N)c1: addition of hydrogen cyanide to the carbonyl group; -55; -9; 1.5
CN(C)c1ccnc(C=O)c1 + ClCl (chlorine) ⇌ CN(C)c1cc(C=O)ncc1Cl + Cl (hydrogen chloride): chlorination of the aromatic ring; -104; -99; 17.3
CN(C)c1ccnc(C=O)c1 + O[N+](=O)[O-] (nitric acid) ⇌ CN(C)c1ccnc(C=O)c1[N+](=O)[O-] + O (water): nitration of the aromatic ring with nitric acid; -73; -66; 11.6
CN(C)c1ccnc(C=O)c1 + ClCl (chlorine) ⇌ CN(C)c1cc(Cl)nc(C=O)c1 + Cl (hydrogen chloride): chlorination of the aromatic ring; -129; -128; 22.4
O=C(O)CNC(=O)OCc1ccccc1 + CN (methylamine) ⇌ CNC(=O)CNC(=O)OCc1ccccc1 + O (water): condensation of the acid with methylamine; -38; -33; 5.7
O=C(O)CNC(=O)OCc1ccccc1 + ClCl (chlorine) ⇌ O=C(NC(Cl)C(=O)O)OCc1ccccc1 + Cl (hydrogen chloride): chlorination of a saturated carbon; -116; -113; 19.8
O=C(O)CNC(=O)OCc1ccccc1 + O (water) ⇌ NCC(=O)O (glycine) + O=C(O)OCc1ccccc1: hydrolysis of the C(=O)-N bond; 30; 20; -3.5
O=C(O)CNC(=O)OCc1ccccc1 + C (methane) ⇌ CCNC(=O)OCc1ccccc1 + O=CO (formic acid): exchange of groups with methane; 32; 22; -3.9
CC(Oc1nnnn1C)C(C)(C)C + ClCl (chlorine) ⇌ CC(Oc1nnnn1C)C(C)(C)CCl + Cl (hydrogen chloride): chlorination of a saturated carbon; -118; -114; 19.9
CC(Oc1nnnn1C)C(C)(C)C + ClCl (chlorine) ⇌ CC(Oc1nnnn1CCl)C(C)(C)C + Cl (hydrogen chloride): chlorination of a saturated carbon; -110; -104; 18.2
CC(Oc1nnnn1C)C(C)(C)C + C (methane) ⇌ CC (ethane) + CC(C)C(C)Oc1nnnn1C: exchange of groups with methane; 19; 13; -2.3
CC(C)(C)C(F)NC(=O)c1ccccc1 + ClCl (chlorine) ⇌ CC(C)(CCl)C(F)NC(=O)c1ccccc1 + Cl (hydrogen chloride): chlorination of a saturated carbon; -120; -116; 20.4
CC(C)(C)C(F)NC(=O)c1ccccc1 + C (methane) ⇌ CC(C)C (isobutane) + CC(F)NC(=O)c1ccccc1: exchange of groups with methane; 20; 11; -1.9
CC(C)(C)C(F)NC(=O)c1ccccc1 + ClCl (chlorine) ⇌ CC(C)(C)C(F)NC(=O)c1cccc(Cl)c1 + Cl (hydrogen chloride): chlorination of the aromatic ring; -120; -118; 20.6
CC(C)(C)C(F)NC(=O)c1ccccc1 + ClCl (chlorine) ⇌ CC(C)(C)C(F)NC(=O)c1ccc(Cl)cc1 + Cl (hydrogen chloride): chlorination of the aromatic ring; -122; -119; 20.8
CC(=O)Oc1c[nH]c(C=O)n1 + ClCl (chlorine) ⇌ O=Cc1nc(OC(=O)CCl)c[nH]1 + Cl (hydrogen chloride): chlorination of a saturated carbon; -94; -90; 15.8
CC(=O)Oc1c[nH]c(C=O)n1 + O (water) ⇌ CC(=O)O (acetic acid) + O=Cc1nc(O)c[nH]1: hydrolysis of the C(=O)-O bond; -11; -17; 2.9
CC(=O)Oc1c[nH]c(C=O)n1 + OO (hydrogen peroxide) ⇌ CC(=O)Oc1c[nH]c(C(=O)O)n1 + O (water): oxidation of the C(=O)-H group with hydrogen peroxide; -361; -355; 62.2
CC(=O)Oc1c[nH]c(C=O)n1 + NO (hydroxylamine) ⇌ CC(=O)Oc1c[nH]c(C=NO)n1 + O (water): oxime formation; -58; -51; 8.9
CCCC(N)(O)c1ccc(C)cc1 + C (methane) ⇌ CCCC (butane) + Cc1ccc(C(N)O)cc1: exchange of groups with methane; 34; 24; -4.2
CCCC(N)(O)c1ccc(C)cc1 + ClCl (chlorine) ⇌ Cc1ccc(C(N)(O)CCCCl)cc1 + Cl (hydrogen chloride): chlorination of a saturated carbon; -121; -118; 20.7
CCCC(N)(O)c1ccc(C)cc1 + O[N+](=O)[O-] (nitric acid) ⇌ CCCC(N)(O)c1ccc(C)c([N+](=O)[O-])c1 + O (water): nitration of the aromatic ring with nitric acid; -120; -109; 19.2
CCCC(N)(O)c1ccc(C)cc1 + ClCl (chlorine) ⇌ Cc1ccc(C(N)(O)CC(C)Cl)cc1 + Cl (hydrogen chloride): chlorination of a saturated carbon; -129; -124; 21.7
CC1CCCC(Br)C1 + ClCl (chlorine) ⇌ CC1CCCC(Br)C1Cl + Cl (hydrogen chloride): chlorination of a saturated carbon; -127; -123; 21.5
CC1CCCC(Br)C1 + N (ammonia) ⇌ CC1CCCC(N)C1 + Br (hydrogen bromide): exchange of bromine for amino; 24; 27; -4.7
CC1CCCC(Br)C1 + ClCl (chlorine) ⇌ CC1CC(Cl)CC(Br)C1 + Cl (hydrogen chloride): chlorination of a saturated carbon; -131; -128; 22.4
CC1CCCC(Br)C1 ⇌ CC1CC=CCC1 + Br (hydrogen bromide): loss of hydrogen bromide; 77; 31; -5.5
CCC(=O)c1cccc(-c2ccccc2)c1 + ClCl (chlorine) ⇌ O=C(CCCl)c1cccc(-c2ccccc2)c1 + Cl (hydrogen chloride): chlorination of a saturated carbon; -118; -115; 20.1
CCC(=O)c1cccc(-c2ccccc2)c1 + ClCl (chlorine) ⇌ CCC(=O)c1cccc(-c2cccc(Cl)c2)c1 + Cl (hydrogen chloride): chlorination of the aromatic ring; -123; -120; 21.0
CCC(=O)c1cccc(-c2ccccc2)c1 + CN (methylamine) ⇌ CCC(=NC)c1cccc(-c2ccccc2)c1 + O (water): imine formation with methylamine; 5; 12; -2.1
CCC(=O)c1cccc(-c2ccccc2)c1 + ClCl (chlorine) ⇌ CC(Cl)C(=O)c1cccc(-c2ccccc2)c1 + Cl (hydrogen chloride): chlorination of a saturated carbon; -117; -112; 19.7
CC(C)CNC(=O)c1cccc(C(N)=O)c1 + O[N+](=O)[O-] (nitric acid) ⇌ CC(C)CNC(=O)c1cc(C(N)=O)cc([N+](=O)[O-])c1 + O (water): nitration of the aromatic ring with nitric acid; -121; -115; 20.1
CC(C)CNC(=O)c1cccc(C(N)=O)c1 + ClCl (chlorine) ⇌ CC(C)(Cl)CNC(=O)c1cccc(C(N)=O)c1 + Cl (hydrogen chloride): chlorination of a saturated carbon; -145; -139; 24.3
CC(C)CNC(=O)c1cccc(C(N)=O)c1 + C (methane) ⇌ CC(C)CNC=O + Cc1cccc(C(N)=O)c1: exchange of groups with methane; 37; 22; -3.8
CC(C)CNC(=O)c1cccc(C(N)=O)c1 + C (methane) ⇌ CCC (propane) + CCNC(=O)c1cccc(C(N)=O)c1: exchange of groups with methane; 21; 11; -2.0
CCC=CC[SiH3] + Cl (hydrogen chloride) ⇌ CCC(Cl)CC[SiH3]: addition of hydrogen chloride to the C=C bond; -64; -18; 3.2
CCC=CC[SiH3] + O (water) ⇌ CCCC(O)C[SiH3]: addition of water to the C=C bond; -38; 9; -1.6
CCC=CC[SiH3] + C (methane) ⇌ CC (ethane) + CC=CC[SiH3]: exchange of groups with methane; 10; 7; -1.2
CCC=CC[SiH3] + Br (hydrogen bromide) ⇌ CCC(Br)CC[SiH3]: addition of hydrogen bromide to the C=C bond; -72; -26; 4.5
C=CCOC(=O)C(O)Cl + O (water) ⇌ C=CCO (allyl alcohol) + O=C(O)C(O)Cl: hydrolysis of the C(=O)-O bond; 20; 14; -2.5
C=CCOC(=O)C(O)Cl + O (water) ⇌ C=CCOC(=O)C(O)O + Cl (hydrogen chloride): exchange of chlorine for hydroxyl; 4; 6; -1.0
C=CCOC(=O)C(O)Cl + [H][H] (hydrogen) ⇌ CCCOC(=O)C(O)Cl: hydrogenation of the C=C bond; -135; -98; 17.2
C=CCOC(=O)C(O)Cl + O (water) ⇌ O=C(OCCCO)C(O)Cl: addition of water to the C=C bond; -45; 2; -0.4